Computed conformers (gas phase, atoms numbered as in the SMILES, hydrogens last, ±0.1 kcal/mol):

OCCO/C=C\c1cccc2cncc(NO)c12

conformer: shape, relative energy (kcal/mol)
1: H19-O1-C2-C3 130°; O1-C2-C3-O4 -68°; C2-C3-O4-C5 88°; C3-O4-C5-C6 -166°; C5-C6-C7-C8 -112°; hydrogen bond O1-H···O17 1.91 Å, 0.00
2: H19-O1-C2-C3 48°; O1-C2-C3-O4 -60°; C2-C3-O4-C5 -86°; C3-O4-C5-C6 149°; C5-C6-C7-C8 -62°, 3.33
3: H19-O1-C2-C3 -169°; O1-C2-C3-O4 71°; C2-C3-O4-C5 -87°; C3-O4-C5-C6 -174°; C5-C6-C7-C8 -43°, 4.20

OCCOC[C@@H]1C[C@@H]2CCCC[C@@H]2C1

1: H15-O1-C2-C3 39°; O1-C2-C3-O4 -53°; C2-C3-O4-C5 -79°; C3-O4-C5-C6 175°; O4-C5-C6-C7 -60°; C7 on C8 axial; C14 on C13 equatorial; hydrogen bond O1-H···O4 2.23 Å, 0.00
2: H15-O1-C2-C3 -49°; O1-C2-C3-O4 61°; C2-C3-O4-C5 -169°; C3-O4-C5-C6 80°; O4-C5-C6-C7 180°; C7 on C8 axial; C14 on C13 equatorial, 0.05
3: H15-O1-C2-C3 39°; O1-C2-C3-O4 -53°; C2-C3-O4-C5 -75°; C3-O4-C5-C6 -174°; O4-C5-C6-C7 61°; C7 on C8 equatorial; C14 on C13 axial; hydrogen bond O1-H···O4 2.26 Å, 0.16
4: H15-O1-C2-C3 -172°; O1-C2-C3-O4 71°; C2-C3-O4-C5 -176°; C3-O4-C5-C6 179°; O4-C5-C6-C7 59°; C7 on C8 equatorial; C14 on C13 axial, 1.51
5: H15-O1-C2-C3 71°; O1-C2-C3-O4 -180°; C2-C3-O4-C5 -179°; C3-O4-C5-C6 -179°; O4-C5-C6-C7 -61°; C7 on C8 axial; C14 on C13 equatorial, 1.82